**Tautomers (calculated, isolated molecules, 298.15 K, ±0.02 to 0.04 eV)**

tautomer A                                   tautomer B                                ΔH (A to B) (eV)  ΔG (A to B) (eV)
O=[N+]([O-])NC=C(O)OCC(F)(F)F                O=C(CN[N+](=O)[O-])OCC(F)(F)F             -1.014            -1.041
OC(=NC1OCCc2nnsc21)n1cnnn1                   O=C(NC1OCCc2nnsc21)n1cnnn1                -0.722            -0.735
C=C(O)Nc1cc2ccc(Br)cc2o1                     CC(=O)Nc1cc2ccc(Br)cc2o1                  -1.038            -1.052
CC(=O)N=C1Cc2ccc(Br)cc2O1                    CC(=O)Nc1cc2ccc(Br)cc2o1                  -0.338            -0.358
CC(O)=Nc1cc2ccc(Br)cc2o1                     CC(=O)Nc1cc2ccc(Br)cc2o1                  -0.330            -0.355
C=C(O)N=C1Cc2ccc(Br)cc2O1                    CC(=O)Nc1cc2ccc(Br)cc2o1                  -1.101            -1.131
[O-][N+](O)=CNc1cccc(Cl)c1                   O=[N+]([O-])CNc1cccc(Cl)c1                -0.436            -0.401
CNC1C=CC(OCF)=C(CN(C)C(=O)N(C=O)C2CCC2)C1=O  CNc1ccc(OCF)c(CN(C)C(=O)N(C=O)C2CCC2)c1O  -1.157            -1.115
CC(=O)Oc1cccc(C(=O)C=C(C)O)c1                CC(=O)CC(=O)c1cccc(OC(C)=O)c1             0.144             0.114
C=C(O)CC(=O)c1cccc(OC(=C)O)c1                CC(=O)CC(=O)c1cccc(OC(C)=O)c1             -1.570            -1.623
C=C(O)Oc1cccc(C(=O)CC(C)=O)c1                CC(=O)CC(=O)c1cccc(OC(C)=O)c1             -1.037            -1.082
C=C(O)C=C(O)c1cccc(OC(=C)O)c1                CC(=O)CC(=O)c1cccc(OC(C)=O)c1             -1.778            -1.831
CC(O)=NCOC(O)=NC=[N+]([O-])O                 CC(=O)NCOC(=O)NC[N+](=O)[O-]              -1.697            -1.717
CC(=O)NCOC(=O)NC=[N+]([O-])O                 CC(=O)NCOC(=O)NC[N+](=O)[O-]              -0.665            -0.656
CC(=O)NCOC(O)=NC=[N+]([O-])O                 CC(=O)NCOC(=O)NC[N+](=O)[O-]              -1.139            -1.184
CC(O)=NCOC(=O)NC=[N+]([O-])O                 CC(=O)NCOC(=O)NC[N+](=O)[O-]              -1.268            -1.251
CSC1=CC=CNC1=C(C)C                           CSc1cccnc1C(C)C                           -1.116            -1.101